Computed reaction enthalpies from bond strengths (gas phase, 298.15 K, bond dissociation enthalpies in kcal/mol, ±0.5 kcal/mol)

O=C(O)C1=CCCC1 + CCl (chloromethane) -> CC1=CCCC1 + O=C(O)Cl
Broken: C-C in O=C(O)C1=CCCC1 109.2, C-Cl in CCl (chloromethane) 83.6
Formed: C-C in CC1=CCCC1 105.8, C-Cl in O=C(O)Cl 84.1
ΔH = 192.8 - 189.9 = 2.9 kcal/mol

C=Cc1cc(CN)on1 + BrBr (bromine) -> NCc1cc(Br)no1 + C=CBr
Broken: C-C in C=Cc1cc(CN)on1 121.5, Br-Br in BrBr (bromine) 46.0
Formed: C-Br in NCc1cc(Br)no1 83.0, C-Br in C=CBr 79.8
ΔH = 167.5 - 162.8 = 4.7 kcal/mol

O=CC(F)CO + BrBr (bromine) -> OCBr + O=CC(F)Br
Broken: C-C in O=CC(F)CO 78.6, Br-Br in BrBr (bromine) 46.0
Formed: C-Br in OCBr 68.7, C-Br in O=CC(F)Br 57.9
ΔH = 124.6 - 126.6 = -2.0 kcal/mol